Geometry (computed, gas phase, Å, at the energy minimum)

19
C8H7NO3
H -0.51 0.44 -2.91
H -1.17 -2.36 -1.74
H -1.23 -1.88 -3.52
C -0.84 -0.22 -2.11
C 0.94 0.74 -0.66
N 1.39 0.85 3.03
C -1.26 -1.57 -2.48
O 0.76 0.47 4.01
C -0.41 -0.07 1.63
H 1.45 1.07 -1.56
C -0.96 -0.32 0.38
O -2.22 -0.56 -2.17
C 0.81 0.58 1.71
H 2.44 1.51 0.69
H -0.92 -0.37 2.54
C -0.28 0.08 -0.77
O 2.46 1.43 3.07
C 1.49 1.00 0.58
H -1.91 -0.82 0.29

Structure: O=[N+]([O-])c1ccc([C@H]2CO2)cc1

19
C3H9BO5Si
H 1.45 -4.30 0.60
O 0.07 -3.07 -0.96
H -1.89 1.13 1.47
B 0.31 -2.77 0.34
C 0.50 2.04 -0.22
O 0.93 1.47 0.75
H 0.66 4.01 -1.00
C -0.34 -1.48 0.99
Si -1.71 0.69 0.08
H 2.21 3.26 -0.55
H -0.97 -1.75 1.85
O -0.72 1.78 -0.72
H 0.42 -0.80 1.35
H -2.94 0.75 -0.72
C 1.24 3.09 -0.99
O 1.11 -3.56 1.10
H 1.34 2.76 -2.03
O -1.16 -0.83 -0.00
H -0.52 -2.41 -1.34

Structure: CC(=O)O[SiH2]OCB(O)O

33
C14H15FO3
C -1.15 -0.06 4.02
C 0.93 1.27 0.29
H 2.09 -0.41 -0.14
H -2.85 -1.39 0.06
H 1.62 -1.90 -1.95
C 0.26 -0.28 -4.57
C 0.81 -1.33 -3.85
H -1.78 0.78 5.83
H -1.63 -2.30 -0.87
C 1.32 1.35 1.73
H -1.69 -0.53 -0.93
C 1.03 0.16 -1.95
H 0.93 -2.29 -4.31
O -1.21 -0.30 1.67
C 0.49 1.20 -2.71
C 1.41 0.34 -0.54
H 0.19 1.99 -0.04
C 0.09 0.98 -4.03
H 2.04 0.56 1.97
C -1.17 0.89 4.95
C -0.33 0.01 2.77
C 1.20 -1.09 -2.54
C -1.83 -1.40 -0.30
H 0.38 2.19 -2.29
C -0.88 -1.32 0.85
H 1.78 2.31 1.95
O 0.06 -2.06 1.03
H -0.58 1.78 4.84
H -1.74 -0.96 4.12
F -0.11 -0.49 -5.84
O 0.20 1.27 2.62
H 0.46 -0.75 2.77
H -0.32 1.77 -4.63

Structure: C=C[C@H](OC/C=C/c1ccc(F)cc1)OC(C)=O